**Calculated vibrations (isolated molecules, harmonic)**

**COC(=O)Cc1ncc2c(O)cccc2n1, C11H10N2O3**

Frequencies (harmonic, cm-1): 18, 40, 48, 130, 147, 149, 169, 240, 248, 251, 301, 336, 362, 378, 430, 484, 501, 510, 545, 583, 601, 619, 676, 729, 746, 760, 805, 841, 868, 885, 920, 934, 981, 988, 993, 1043, 1062, 1090, 1158, 1186, 1191, 1215, 1217, 1232, 1249, 1288, 1308, 1338, 1372, 1395, 1414, 1444, 1462, 1479, 1497, 1509, 1513, 1537, 1621, 1635, 1678, 1802, 3066, 3082, 3138, 3148, 3175, 3180, 3186, 3198, 3221, 3840
Zero-point energy: 124.9 kcal/mol
Entropy at 298.15 K (vibrations below 60 cm^-1 counted as 60): 488.3 J/(mol K)
Rotational constants (GHz): 1.464, 0.257, 0.236

**COC(=O)Cc1nn[nH]c1[P@@](C)COC(F)(F)F, C8H11F3N3O3P**

Frequencies (harmonic, cm-1): 20, 21, 36, 54, 60, 85, 107, 117, 146, 152, 158, 175, 186, 198, 230, 264, 288, 317, 368, 376, 421, 440, 446, 473, 579, 606, 625, 643, 668, 695, 708, 726, 747, 774, 803, 838, 890, 919, 919, 946, 952, 1022, 1038, 1050, 1109, 1140, 1186, 1192, 1206, 1217, 1222, 1252, 1258, 1278, 1293, 1297, 1322, 1342, 1370, 1394, 1454, 1470, 1477, 1480, 1485, 1498, 1498, 1508, 1583, 1788, 3046, 3053, 3058, 3068, 3121, 3133, 3134, 3152, 3159, 3184, 3642
Zero-point energy: 130.6 kcal/mol
Entropy at 298.15 K (vibrations below 60 cm^-1 counted as 60): 590.3 J/(mol K)
Rotational constants (GHz): 0.837, 0.178, 0.159